Geometry of CC[C@H]1CCC[C@H](P(C)C)C1, C10H21P, calculated (gas phase, Å, at the energy minimum):

Rotational constants (GHz): 1.319, 0.669, 0.498

32
CC[C@H]1CCC[C@H](P(C)C)C1 C10H21P
C 0.15 1.45 0.14
H -2.39 0.37 0.67
H -0.84 -3.72 -0.46
H 3.07 3.26 0.80
H 2.05 -1.66 1.25
H 0.04 1.12 1.18
C 0.67 0.28 -0.69
H 1.38 -3.19 1.80
H -2.31 -3.09 0.30
H 0.63 3.48 0.64
C 2.46 2.36 0.77
H 0.80 0.63 -1.72
H 1.61 -2.91 0.06
H 3.02 1.60 0.22
H 2.33 2.00 1.79
H -1.59 -0.15 -2.23
C -2.22 0.70 -0.36
H 1.65 -0.03 -0.34
P -0.37 -1.76 0.95
H -1.62 2.68 0.25
C 1.11 2.64 0.12
C 1.33 -2.45 1.01
H -2.38 -1.30 -1.17
C -1.68 -0.47 -1.18
C -0.29 -0.92 -0.71
H -1.17 -4.03 1.26
H 1.25 2.96 -0.91
C -1.24 1.86 -0.36
H 0.10 -1.67 -1.41
H -1.13 2.25 -1.38
C -1.25 -3.29 0.45
H -3.18 1.01 -0.76